Electron affinities of radicals, calculated (gas phase, 298.15 K, machine-learned potential, ±0.5 kcal/mol)

| radical | anion | electron affinity (kcal/mol) |
| --- | --- | --- |
| C#CC1CCC(=O)[C](C(C)C)C1 | C#CC1CCC(=O)[C-](C(C)C)C1 | 41.2 |
| C#CC1C[CH]C(=O)C(C(C)C)C1 | C#CC1C[CH-]C(=O)C(C(C)C)C1 | 44.0 |
| C#CC1C[CH]C(=O)C(C(N)=O)C1 | C#CC1C[CH-]C(=O)C(C(N)=O)C1 | 55.8 |
| C#CC1CCC(=O)[C](C(N)=O)C1 | C#CC1CCC(=O)[C-](C(N)=O)C1 | 63.5 |
| [C]#CC1CCC(=O)C(C(C)C)C1 | [C-]#CC1CCC(=O)C(C(C)C)C1 | 75.9 |
| C#CC1CCC(=O)C(C([NH])=O)C1 | C#CC1CCC(=O)C(C([NH-])=O)C1 | 77.6 |
| [C]#CC1CCC(=O)C(C(N)=O)C1 | [C-]#CC1CCC(=O)C(C(N)=O)C1 | 78.7 |